Bond dissociation enthalpies of NCC1CC([N+](=O)[O-])C(=O)O1, computed (isolated molecules, 298.15 K, machine-learned potential, ±0.5 kcal/mol)

bond: radicals formed | bond dissociation enthalpy (kcal/mol)
C-N: NCC1C[CH]C(=O)O1 + O=[N+][O-] | 51.3
C-C: [CH2]N + O=C1O[CH]CC1[N+](=O)[O-] | 85.7
C-N: [NH2] + [CH2]C1CC([N+](=O)[O-])C(=O)O1 | 89.4
C-H: N[CH]C1CC([N+](=O)[O-])C(=O)O1 + [H] | 92.6
C-H: NCC1C[C]([N+](=O)[O-])C(=O)O1 + [H] | 96.2
C-H: NC[C]1CC([N+](=O)[O-])C(=O)O1 + [H] | 99.1
C-H: NCC1[CH]C([N+](=O)[O-])C(=O)O1 + [H] | 100.5
N-H: [NH]CC1CC([N+](=O)[O-])C(=O)O1 + [H] | 101.0